Distorted molecules, calculated positions (Å), relaxed positions (Å), forces (eV/Å, ±0.009) and work on the way back, half of force times distance (eV). Atoms in the order of the SMILES, hydrogens last

# OCC/C=C/C=C/c1ccco1

| atom | x (Å) | y (Å) | z (Å) | x0 (Å) | y0 (Å) | z0 (Å) | Fx (eV/Å) | Fy (eV/Å) | Fz (eV/Å) | work (eV) |
| --- | --- | --- | --- | --- | --- | --- | --- | --- | --- | --- |
| O1 | -0.547 | -1.676 | -3.719 | -0.529 | -1.637 | -3.740 | 1.780 | -0.504 | -2.619 | 0.034 |
| C2 | 0.725 | -1.093 | -4.113 | 0.734 | -1.107 | -4.093 | -0.302 | -1.030 | -1.732 | -0.011 |
| C3 | 1.666 | -1.111 | -2.987 | 1.703 | -1.106 | -2.915 | 1.181 | -2.229 | 3.567 | 0.145 |
| C4 | 1.233 | -0.250 | -1.851 | 1.217 | -0.210 | -1.823 | -1.126 | 1.542 | 1.600 | 0.062 |
| C5 | 0.780 | -0.673 | -0.627 | 0.710 | -0.646 | -0.658 | -1.033 | -1.278 | -0.432 | 0.026 |
| C6 | 0.122 | 0.204 | 0.367 | 0.197 | 0.227 | 0.376 | 1.837 | 0.373 | -1.369 | 0.067 |
| C7 | -0.317 | -0.206 | 1.541 | -0.297 | -0.230 | 1.543 | -1.232 | -0.030 | 1.496 | -0.010 |
| C8 | -0.900 | 0.674 | 2.609 | -0.815 | 0.600 | 2.597 | 2.860 | -9.716 | -4.176 | 0.506 |
| C9 | -1.327 | 0.287 | 3.767 | -1.317 | 0.299 | 3.830 | -2.202 | -1.972 | 5.229 | 0.142 |
| C10 | -1.648 | 1.525 | 4.450 | -1.672 | 1.540 | 4.439 | 0.363 | -0.173 | -2.059 | 0.006 |
| C11 | -1.351 | 2.454 | 3.491 | -1.361 | 2.501 | 3.535 | -0.692 | 3.862 | 2.984 | 0.160 |
| O12 | -0.814 | 1.865 | 2.439 | -0.838 | 1.952 | 2.407 | 0.177 | 8.384 | -2.509 | 0.403 |
| H13 | -0.767 | -1.191 | -2.969 | -0.821 | -1.180 | -2.946 | -0.882 | 1.113 | 2.097 | 0.054 |
| H14 | 0.617 | -0.049 | -4.496 | 0.632 | -0.091 | -4.489 | -0.145 | -0.750 | 0.167 | 0.015 |
| H15 | 1.223 | -1.728 | -4.920 | 1.113 | -1.741 | -4.892 | -1.274 | 0.756 | 0.753 | 0.076 |
| H16 | 2.656 | -0.783 | -3.254 | 2.681 | -0.772 | -3.272 | 0.465 | -0.004 | -0.554 | 0.011 |
| H17 | 1.795 | -2.208 | -2.468 | 1.808 | -2.127 | -2.545 | -0.364 | 2.321 | -1.709 | 0.157 |
| H18 | 1.164 | 0.883 | -2.014 | 1.236 | 0.859 | -2.014 | 0.220 | -1.609 | 0.063 | 0.027 |
| H19 | 0.675 | -1.799 | -0.372 | 0.686 | -1.714 | -0.461 | 0.537 | 1.833 | -0.640 | 0.109 |
| H20 | 0.195 | 1.261 | 0.170 | 0.217 | 1.295 | 0.191 | -0.254 | 0.305 | -0.157 | 0.001 |
| H21 | -0.304 | -1.264 | 1.738 | -0.319 | -1.295 | 1.738 | -0.076 | -0.216 | 0.285 | 0.004 |
| H22 | -1.461 | -0.747 | 4.188 | -1.415 | -0.689 | 4.243 | 0.280 | 1.375 | -0.822 | 0.024 |
| H23 | -2.076 | 1.715 | 5.387 | -2.099 | 1.696 | 5.413 | -0.386 | 0.061 | 0.957 | 0.016 |
| H24 | -1.415 | 3.609 | 3.543 | -1.449 | 3.571 | 3.537 | 0.269 | -2.413 | -0.420 | 0.043 |

Sum of the work: 2.065 eV. Energy above the relaxed shape: 1.979 eV

# CC(=O)OCc1ccco1

| atom | x (Å) | y (Å) | z (Å) | x0 (Å) | y0 (Å) | z0 (Å) | Fx (eV/Å) | Fy (eV/Å) | Fz (eV/Å) | work (eV) |
| --- | --- | --- | --- | --- | --- | --- | --- | --- | --- | --- |
| C1 | 0.571 | -2.718 | -1.491 | 0.550 | -2.732 | -1.506 | -1.041 | -0.127 | -1.834 | 0.026 |
| C2 | -0.309 | -1.585 | -1.097 | -0.322 | -1.586 | -1.092 | -0.391 | 0.534 | 0.933 | 0.005 |
| O3 | -0.875 | -0.823 | -1.841 | -0.870 | -0.817 | -1.839 | 0.259 | -0.318 | 0.284 | 0.000 |
| O4 | -0.419 | -1.505 | 0.283 | -0.413 | -1.514 | 0.251 | 0.529 | -0.760 | -1.583 | 0.030 |
| C5 | -1.184 | -0.414 | 0.750 | -1.183 | -0.399 | 0.747 | -0.672 | 0.345 | -0.055 | 0.002 |
| C6 | -0.400 | 0.831 | 0.774 | -0.396 | 0.852 | 0.781 | 0.296 | 0.632 | 0.093 | 0.008 |
| C7 | -0.232 | 1.839 | -0.133 | -0.225 | 1.869 | -0.102 | 0.901 | 0.194 | 1.999 | 0.037 |
| C8 | 0.686 | 2.762 | 0.529 | 0.691 | 2.782 | 0.508 | -0.284 | 2.065 | -3.033 | 0.052 |
| C9 | 0.996 | 2.253 | 1.699 | 1.007 | 2.246 | 1.712 | 0.994 | -0.927 | 2.803 | 0.027 |
| O10 | 0.352 | 1.067 | 1.909 | 0.356 | 1.070 | 1.901 | -0.304 | -0.105 | -0.663 | 0.002 |
| H11 | 0.274 | -3.611 | -0.985 | 0.263 | -3.635 | -0.972 | -0.298 | -0.574 | 0.299 | 0.010 |
| H12 | 1.575 | -2.544 | -1.233 | 1.581 | -2.502 | -1.239 | 1.243 | 0.444 | 0.341 | 0.012 |
| H13 | 0.487 | -2.856 | -2.599 | 0.473 | -2.878 | -2.576 | 0.114 | 0.095 | 1.082 | 0.011 |
| H14 | -2.067 | -0.256 | 0.117 | -2.062 | -0.269 | 0.122 | 0.241 | -0.183 | 0.165 | 0.002 |
| H15 | -1.486 | -0.723 | 1.741 | -1.472 | -0.690 | 1.753 | -0.109 | 0.204 | 0.218 | 0.004 |
| H16 | -0.683 | 1.960 | -1.078 | -0.687 | 1.936 | -1.070 | -0.357 | -0.082 | -0.709 | -0.001 |
| H17 | 1.052 | 3.740 | 0.107 | 1.062 | 3.707 | 0.107 | -0.448 | -1.375 | 0.602 | 0.020 |
| H18 | 1.661 | 2.541 | 2.538 | 1.645 | 2.563 | 2.516 | -0.671 | -0.063 | -0.942 | 0.015 |

Sum of the work: 0.262 eV. Energy above the relaxed shape: 0.262 eV

# N#CCC(=O)O/N=C/C1CC1

| atom | x (Å) | y (Å) | z (Å) | x0 (Å) | y0 (Å) | z0 (Å) | Fx (eV/Å) | Fy (eV/Å) | Fz (eV/Å) | work (eV) |
| --- | --- | --- | --- | --- | --- | --- | --- | --- | --- | --- |
| N1 | 2.590 | 3.378 | -0.342 | 2.590 | 3.378 | -0.342 | -0.122 | -0.016 | -0.049 | 0.000 |
| C2 | 2.794 | 2.421 | -0.957 | 2.794 | 2.421 | -0.957 | 0.731 | -0.597 | -0.238 | 0.000 |
| C3 | 3.166 | 1.203 | -1.732 | 3.082 | 1.225 | -1.742 | -5.450 | 1.694 | -0.680 | 0.251 |
| C4 | 2.243 | 0.001 | -1.408 | 2.243 | 0.001 | -1.408 | 0.808 | 0.056 | 0.044 | 0.000 |
| O5 | 2.541 | -1.099 | -1.758 | 2.541 | -1.099 | -1.758 | -0.138 | -0.144 | -0.051 | 0.000 |
| O6 | 1.146 | 0.365 | -0.714 | 1.146 | 0.365 | -0.714 | 0.186 | 0.230 | -0.128 | 0.000 |
| N7 | 0.284 | -0.740 | -0.433 | 0.284 | -0.740 | -0.433 | -0.010 | -0.034 | -0.037 | 0.000 |
| C8 | -0.663 | -0.313 | 0.307 | -0.663 | -0.313 | 0.307 | 0.023 | 0.018 | -0.020 | 0.000 |
| C9 | -1.707 | -1.237 | 0.743 | -1.707 | -1.237 | 0.743 | -0.010 | -0.004 | 0.032 | 0.000 |
| C10 | -2.302 | -1.031 | 2.118 | -2.302 | -1.031 | 2.118 | 0.001 | -0.021 | -0.004 | 0.000 |
| C11 | -3.108 | -0.697 | 0.908 | -3.108 | -0.697 | 0.908 | -0.011 | -0.001 | -0.011 | 0.000 |
| H12 | 2.925 | 1.443 | -2.799 | 2.925 | 1.443 | -2.799 | 0.501 | -0.258 | 0.722 | 0.000 |
| H13 | 4.126 | 0.945 | -1.621 | 4.126 | 0.945 | -1.621 | 3.471 | -0.939 | 0.426 | 0.000 |
| H14 | -0.706 | 0.729 | 0.619 | -0.706 | 0.729 | 0.619 | 0.001 | 0.004 | -0.001 | 0.000 |
| H15 | -1.598 | -2.251 | 0.391 | -1.598 | -2.251 | 0.391 | 0.006 | -0.006 | -0.002 | 0.000 |
| H16 | -1.913 | -0.214 | 2.708 | -1.913 | -0.214 | 2.708 | 0.001 | -0.002 | -0.001 | 0.000 |
| H17 | -2.551 | -1.920 | 2.675 | -2.551 | -1.920 | 2.675 | 0.002 | 0.015 | -0.008 | 0.000 |
| H18 | -3.268 | 0.346 | 0.678 | -3.268 | 0.346 | 0.678 | 0.002 | 0.002 | -0.001 | 0.000 |
| H19 | -3.916 | -1.355 | 0.629 | -3.916 | -1.355 | 0.629 | 0.008 | 0.006 | 0.007 | 0.000 |

Sum of the work: 0.251 eV. Energy above the relaxed shape: 0.234 eV